**Calculated bond lengths and angles (isolated molecules, atoms numbered as in the SMILES, hydrogens last)**

COCc1cc(F)ccc1O:

bond: length (Å)
C1-O2: 1.418
O2-C3: 1.423
C3-C4: 1.505
C4:C5: 1.393
C5:C6: 1.381
C6-F7: 1.347
C6:C8: 1.382
C8:C9: 1.389
C9:C10: 1.391
C10-O11: 1.360
C10:C4: 1.400

angle: value (degrees)
C1-O2-C3: 112.3
O2-C3-C4: 112.8
C3-C4-C5: 120.9
C3-C4-C10: 119.8
C5-C4-C10: 119.2
C4-C5-C6: 119.5
C5-C6-F7: 119.0
C5-C6-C8: 121.9
F7-C6-C8: 119.2
C6-C8-C9: 118.8
C8-C9-C10: 120.3
C9-C10-O11: 118.0
C9-C10-C4: 120.3
O11-C10-C4: 121.7

COCc1cc(N(C)C(C)(C)C[Si](C)(C)CSC)oc1C(=O)O:

bond: length (Å)
C1-O2: 1.409
O2-C3: 1.409
C3-C4: 1.492
C4:C5: 1.418
C5:C6: 1.380
C6-N7: 1.367
N7-C8: 1.454
N7-C9: 1.497
C9-C10: 1.528
C9-C11: 1.531
C9-C12: 1.542
C12-Si13: 1.888
Si13-C14: 1.865
Si13-C15: 1.870
Si13-C16: 1.890
C16-S17: 1.800
S17-C18: 1.800
C6:O19: 1.343
O19:C20: 1.375
C20-C21: 1.441
C21=O22: 1.208
C21-O23: 1.359
C20:C4: 1.368

angle: value (degrees)
C1-O2-C3: 111.0
O2-C3-C4: 108.5
C3-C4-C5: 125.8
C3-C4-C20: 127.6
C5-C4-C20: 106.6
C4-C5-C6: 105.9
C5-C6-N7: 132.1
C5-C6-O19: 110.5
N7-C6-O19: 117.3
C6-N7-C8: 112.6
C6-N7-C9: 118.8
C8-N7-C9: 119.3
N7-C9-C10: 109.2
N7-C9-C11: 110.3

COCc1cc(/N=N/c2nnns2)cc(OC(F)(F)F)c1C:

bond: length (Å)
C1-O2: 1.411
O2-C3: 1.410
C3-C4: 1.500
C4:C5: 1.384
C5:C6: 1.397
C6-N7: 1.412
N7=N8: 1.256
N8-C9: 1.401
C9:N10: 1.307
N10:N11: 1.354
N11:N12: 1.282
N12:S13: 1.675
C6:C14: 1.387
C14:C15: 1.385
C15-O16: 1.400
O16-C17: 1.349
C17-F18: 1.333
C17-F19: 1.318
C17-F20: 1.333
C15:C21: 1.392
C21-C22: 1.498
C21:C4: 1.411
S13:C9: 1.707

angle: value (degrees)
C1-O2-C3: 111.3
O2-C3-C4: 108.8
C3-C4-C5: 119.2
C3-C4-C21: 120.0
C5-C4-C21: 120.8
C4-C5-C6: 120.1
C5-C6-N7: 124.3
C5-C6-C14: 120.4
N7-C6-C14: 115.3
C6-N7-N8: 114.7
N7-N8-C9: 111.1
N8-C9-N10: 120.9
N8-C9-S13: 126.6
N10-C9-S13: 112.5

COCc1ccc(C(N)=O)c(/C(=C/O)C(=O)OC)c1S:

bond: length (Å)
C1-O2: 1.415
O2-C3: 1.419
C3-C4: 1.507
C4:C5: 1.390
C5:C6: 1.385
C6:C7: 1.390
C7-C8: 1.505
C8-N9: 1.359
C8=O10: 1.217
C7:C11: 1.405
C11-C12: 1.483
C12=C13: 1.356
C13-O14: 1.326
C12-C15: 1.464
C15=O16: 1.225
C15-O17: 1.327
O17-C18: 1.434
C11:C19: 1.407
C19-S20: 1.772
C19:C4: 1.405

angle: value (degrees)
C1-O2-C3: 112.6
O2-C3-C4: 114.2
C3-C4-C5: 119.2
C3-C4-C19: 122.1
C5-C4-C19: 118.8
C4-C5-C6: 121.2
C5-C6-C7: 120.1
C6-C7-C8: 114.7
C6-C7-C11: 120.1
C8-C7-C11: 125.1
C7-C8-N9: 117.8
C7-C8-O10: 120.6
N9-C8-O10: 121.7
C7-C11-C12: 122.0

COCc1cccc(/C=N/O)c1:

bond: length (Å)
C1-O2: 1.412
O2-C3: 1.412
C3-C4: 1.509
C4:C5: 1.399
C5:C6: 1.386
C6:C7: 1.393
C7:C8: 1.392
C8-C9: 1.463
C9=N10: 1.277
N10-O11: 1.399
C8:C12: 1.401
C12:C4: 1.385

angle: value (degrees)
C1-O2-C3: 112.0
O2-C3-C4: 113.1
C3-C4-C5: 119.6
C3-C4-C12: 120.9
C5-C4-C12: 119.5
C4-C5-C6: 120.2
C5-C6-C7: 120.1
C6-C7-C8: 120.3
C7-C8-C9: 118.8
C7-C8-C12: 119.2
C9-C8-C12: 122.0
C8-C9-N10: 121.1
C9-N10-O11: 110.3
C8-C12-C4: 120.7

COCc1cccc(COc2nccc3nnoc23)n1:

bond: length (Å)
C1-O2: 1.409
O2-C3: 1.405
C3-C4: 1.502
C4:C5: 1.390
C5:C6: 1.389
C6:C7: 1.387
C7:C8: 1.390
C8-C9: 1.506
C9-O10: 1.431
O10-C11: 1.338
C11:N12: 1.308
N12:C13: 1.359
C13:C14: 1.375
C14:C15: 1.400
C15:N16: 1.389
N16:N17: 1.246
N17:O18: 1.457
O18:C19: 1.334
C8:N20: 1.332
N20:C4: 1.336
C19:C11: 1.408
C19:C15: 1.374

angle: value (degrees)
C1-O2-C3: 111.2
O2-C3-C4: 110.3
C3-C4-C5: 122.4
C3-C4-N20: 114.6
C5-C4-N20: 123.1
C4-C5-C6: 118.1
C5-C6-C7: 119.3
C6-C7-C8: 118.1
C7-C8-C9: 122.4
C7-C8-N20: 123.2
C9-C8-N20: 114.4
C8-C9-O10: 112.8
C9-O10-C11: 116.0
O10-C11-N12: 122.2